# Conformers, computed (isolated molecules, atoms numbered as in the SMILES, hydrogens last, machine-learned potential, ±0.1 kcal/mol)

## COC[C@H]1CC[C@@H]([Si](C)(C)C)C1

conformer,shape,ΔE (kcal/mol)
1,C1-O2-C3-C4 -178°; O2-C3-C4-C5 -56°; C6-C7-Si8-C9 56°,0.00
2,C1-O2-C3-C4 -179°; O2-C3-C4-C5 -56°; C6-C7-Si8-C9 -62°,0.00
3,C1-O2-C3-C4 -178°; O2-C3-C4-C5 68°; C6-C7-Si8-C9 -58°,0.17
4,C1-O2-C3-C4 -180°; O2-C3-C4-C5 179°; C6-C7-Si8-C9 -179°,0.17

## Cc1ncc2c(n1)NC[C@]2(C=O)OC(F)(F)F

conformer,shape,ΔE (kcal/mol)
1,C9-C10-C11-O12 17°; C9-C10-O13-C14 -81°; C10-O13-C14-F15 -80°,0.00
2,C9-C10-C11-O12 35°; C9-C10-O13-C14 -148°; C10-O13-C14-F15 75°,0.38
3,C9-C10-C11-O12 24°; C9-C10-O13-C14 54°; C10-O13-C14-F15 155°,0.42
4,C9-C10-C11-O12 -114°; C9-C10-O13-C14 -156°; C10-O13-C14-F15 -39°,1.39
5,C9-C10-C11-O12 -138°; C9-C10-O13-C14 49°; C10-O13-C14-F15 146°,2.25